## Bond dissociation enthalpy by substituent, calculated (gas phase, 298.15 K, ±0.5 kcal/mol)

| substituent | molecule | product | bond dissociation enthalpy (kcal/mol) |
| --- | --- | --- | --- |
| vinyl | C=Cc1cnc(C(C)(C)C)cn1 | C=Cc1cnc(C(C)(C)C)[c]n1 + [H] | 105.6 |
| phenyl | CC(C)(C)c1cnc(-c2ccccc2)cn1 | CC(C)(C)c1[c]nc(-c2ccccc2)cn1 + [H] | 105.7 |
| amino | CC(C)(C)c1cnc(N)cn1 | CC(C)(C)c1[c]nc(N)cn1 + [H] | 106.5 |
| methylthio | CSc1cnc(C(C)(C)C)cn1 | CSc1cnc(C(C)(C)C)[c]n1 + [H] | 106.6 |
| mercapto | CC(C)(C)c1cnc(S)cn1 | CC(C)(C)c1[c]nc(S)cn1 + [H] | 106.7 |
| acetamido | CC(=O)Nc1cnc(C(C)(C)C)cn1 | CC(=O)Nc1cnc(C(C)(C)C)[c]n1 + [H] | 106.8 |
| trifluoromethyl | CC(C)(C)c1cnc(C(F)(F)F)cn1 | CC(C)(C)c1[c]nc(C(F)(F)F)cn1 + [H] | 106.9 |
| cyano | CC(C)(C)c1cnc(C#N)cn1 | CC(C)(C)c1[c]nc(C#N)cn1 + [H] | 107.0 |
| acetoxy | CC(=O)Oc1cnc(C(C)(C)C)cn1 | CC(=O)Oc1cnc(C(C)(C)C)[c]n1 + [H] | 107.1 |
| methylsulfonyl | CC(C)(C)c1cnc(S(C)(=O)=O)cn1 | CC(C)(C)c1[c]nc(S(C)(=O)=O)cn1 + [H] | 107.2 |
| hydroxy | CC(C)(C)c1cnc(O)cn1 | CC(C)(C)c1[c]nc(O)cn1 + [H] | 107.4 |
| carboxy | CC(C)(C)c1cnc(C(=O)O)cn1 | CC(C)(C)c1[c]nc(C(=O)O)cn1 + [H] | 107.8 |

| substituent | molecule | product | bond dissociation enthalpy (kcal/mol) |
| --- | --- | --- | --- |
| dimethylamino | Cc1cccc(OCN(C)C)c1 | Cc1c[c]cc(OCN(C)C)c1 + [H] | 112.2 |
| methyl | CCOc1cccc(C)c1 | CCOc1c[c]cc(C)c1 + [H] | 112.3 |
| benzyl | Cc1cccc(OCCc2ccccc2)c1 | Cc1c[c]cc(OCCc2ccccc2)c1 + [H] | 112.3 |
| methoxy | COCOc1cccc(C)c1 | COCOc1c[c]cc(C)c1 + [H] | 112.3 |
| hydroxy | Cc1cccc(OCO)c1 | Cc1c[c]cc(OCO)c1 + [H] | 112.4 |
| ethynyl | C#CCOc1cccc(C)c1 | C#CCOc1c[c]cc(C)c1 + [H] | 112.4 |
| methylthio | CSCOc1cccc(C)c1 | CSCOc1c[c]cc(C)c1 + [H] | 112.4 |
| acetoxy | CC(=O)OCOc1cccc(C)c1 | CC(=O)OCOc1c[c]cc(C)c1 + [H] | 112.4 |
| fluoro | Cc1cccc(OCF)c1 | Cc1c[c]cc(OCF)c1 + [H] | 112.6 |
| carboxy | Cc1cccc(OCC(=O)O)c1 | Cc1c[c]cc(OCC(=O)O)c1 + [H] | 112.6 |
| bromo | Cc1cccc(OCBr)c1 | Cc1c[c]cc(OCBr)c1 + [H] | 112.6 |
| methylsulfonyl | Cc1cccc(OCS(C)(=O)=O)c1 | Cc1c[c]cc(OCS(C)(=O)=O)c1 + [H] | 112.7 |

| substituent | molecule | product | bond dissociation enthalpy (kcal/mol) |
| --- | --- | --- | --- |
| fluoromethyl | NC(CCF)C(F)(F)F | [NH2] + FCC[CH]C(F)(F)F | 88.1 |
| H | CC(N)C(F)(F)F | C[CH]C(F)(F)F + [NH2] | 88.3 |
| carboxy | NC(CC(=O)O)C(F)(F)F | [NH2] + O=C(O)C[CH]C(F)(F)F | 88.7 |
| propynyl | CC#CCC(N)C(F)(F)F | CC#CC[CH]C(F)(F)F + [NH2] | 89.1 |
| 2-oxopropyl | CC(=O)CCC(N)C(F)(F)F | CC(=O)CC[CH]C(F)(F)F + [NH2] | 89.1 |
| benzyl | NC(CCc1ccccc1)C(F)(F)F | [NH2] + FC(F)(F)[CH]CCc1ccccc1 | 89.2 |
| hydroxy | NC(CO)C(F)(F)F | [NH2] + OC[CH]C(F)(F)F | 91.2 |